Car of single atoms of Al and O, Al12O13, computed

Start (Å):
O (-6.83, 0.03, 0.02); O (-2.83, 0.10, 0.00); Al (-0.86, 0.03, -0.01); O (1.23, 0.02, -0.03); Al (3.28, 0.04, 0.01); O (5.30, -0.06, -0.01); Al (6.89, 0.42, -0.09); O (6.91, 2.38, 0.01); Al (5.30, 2.71, 0.01); O (3.37, 2.93, 0.09); Al (2.39, 4.81, 0.09); O (0.79, 5.60, -0.05); Al (-1.28, 5.49, 0.08); O (-2.94, 5.11, 0.03); Al (-3.91, 3.28, -0.05); O (-5.63, 2.78, 0.06); Al (-6.87, 2.15, -0.06); O (-2.34, -2.04, 0.02); Al (-6.20, -2.19, -0.08); O (-5.18, -3.68, 0.00); Al (-3.26, -3.73, -0.07); O (6.06, -2.02, -0.03); Al (2.30, -2.10, 0.03); O (3.22, -3.86, 0.01); Al (5.16, -3.75, 0.09)

Relaxed: Al12O13
Energy released: 37.1 eV, ±2%

Relaxed positions (Å):
O (-4.83, -0.57, 0.13); O (-2.03, 2.23, -1.17); Al (-0.84, 1.06, -1.15); O (0.74, 1.49, -0.64); Al (1.88, 0.29, 0.15); O (3.44, 0.34, -0.70); Al (4.89, -0.25, 0.04); O (5.39, 1.25, 0.63); Al (3.90, 2.08, 0.22); O (2.39, 1.63, 1.24); Al (1.59, 2.92, 0.24); O (0.44, 4.06, 0.71); Al (-0.88, 5.08, 0.88); O (-2.44, 4.49, 0.56); Al (-3.04, 3.08, -0.12); O (-4.52, 2.38, 0.28); Al (-5.42, 0.98, 0.46); O (-1.12, -0.57, -1.36); Al (-4.39, -2.09, -0.45); O (-2.81, -2.69, -0.41); Al (-1.24, -2.11, -0.61); O (5.13, -1.90, 0.23); Al (1.18, -2.17, 0.22); O (2.49, -3.26, 0.33); Al (4.19, -3.31, 0.35)


Heart of single atoms of C, H and S, C6H6S7

Start (Å):
S -0.09 1.34 -0.04
C 1.60 3.07 0.05
S 2.99 3.02 0.05
H 3.97 2.23 -0.03
C 4.24 1.07 -0.15
S 3.89 -0.22 -0.00
H 3.15 -1.20 0.04
C 2.13 -2.01 0.09
S 1.21 -2.96 -0.00
H 0.26 -3.97 0.11
C -1.12 -3.04 -0.08
S -2.03 -2.11 0.13
H -3.02 -1.34 0.02
C -3.87 -0.18 -0.01
S -4.23 0.98 -0.03
H -4.05 2.14 0.03
C -2.96 3.03 0.03
S -1.73 3.13 -0.01
H -0.51 2.53 0.05

Relaxed: C2H3S3, CH2S, CHS and 2 CS
Energy released: 44.7 eV, ±2%

Relaxed positions (Å):
S 0.18 0.58 -1.46
C 2.20 3.54 -0.26
S 3.45 4.42 -0.21
H 5.67 1.75 -0.03
C 5.26 0.82 -0.43
S 3.96 0.49 -1.21
H -0.00 -0.26 0.87
C 0.06 -0.54 -0.16
S -0.17 -2.17 -0.56
H -0.86 -3.96 0.73
C -0.75 -2.89 0.88
S -1.11 -2.17 2.29
H -3.82 -0.95 1.26
C -3.62 -0.56 0.28
S -3.52 -1.50 -1.03
H -3.48 0.52 0.21
C -2.98 3.27 0.24
S -1.57 3.62 -0.28
H 0.94 1.50 -0.84

Heated to 2200 K, 1.5 ps at each temperature: C3H4S4, CH2S and 2 CS


Ladder of single atoms of Br and K, K8Br8

Start (Å):
K (0.17, 2.67, 0.09); K (0.06, 5.33, 0.06); K (-0.04, 7.96, -0.01); K (-0.03, 10.56, -0.08); K (0.01, 13.28, 0.10); K (0.04, 15.93, -0.05); Br (5.61, -0.08, 0.00); Br (5.65, 2.67, 0.02); Br (5.58, 5.26, 0.07); Br (5.59, 7.91, -0.02); Br (5.60, 10.66, 0.02); Br (5.58, 13.39, -0.04); Br (5.53, 15.94, 0.08); K (2.72, 2.94, -0.01); Br (2.83, 8.36, -0.00); K (2.75, 13.53, -0.03)

Relaxed: K8Br8
Energy released: 711 kcal/mol, ±2%

Relaxed positions (Å):
K (4.84, 2.58, 0.50); K (1.11, 4.30, -0.00); K (-3.19, 8.08, 0.02); K (2.41, 8.66, 0.33); K (-1.52, 12.57, 0.24); K (4.27, 12.87, 0.06); Br (2.13, 1.44, 0.21); Br (4.03, 5.58, 0.30); Br (-0.34, 7.03, 0.08); Br (1.37, 11.69, 0.37); Br (5.29, 9.91, 0.24); Br (9.42, 8.32, -0.77); Br (6.95, 13.95, -0.81); K (6.74, 7.22, -0.00); Br (-4.04, 10.94, 0.14); K (8.19, 11.15, -0.72)


Spring of single atoms of Al, Cl and H, Al8H8Cl8

Start (Å):
H 1.85 1.40 0.40
Al 0.82 2.34 0.64
Cl -0.71 2.29 1.06
H -2.07 1.22 1.24
Al -2.37 -0.19 1.63
Cl -1.79 -1.48 1.81
H -0.34 -2.37 2.16
Al 0.93 -2.05 2.60
Cl 2.16 -1.02 2.85
H 2.34 0.46 3.15
Al 1.65 1.75 3.51
Cl 0.25 2.40 3.67
H -1.32 2.04 4.13
Al -2.19 0.87 4.44
Cl -2.25 -0.62 4.78
H -1.44 -1.92 5.23
Al 0.04 -2.50 5.45
Cl 1.44 -1.84 5.58
H 2.26 -0.61 6.11
Al 2.31 0.90 6.41
Cl 1.22 1.96 6.68
H -0.11 2.39 6.95
Al -1.42 1.78 7.37
Cl -2.23 0.47 7.63

Relaxed: 2 Al4H4Cl4
Energy released: 7704 kJ/mol, ±2%

Relaxed positions (Å):
H (1.13, 1.35, 0.31); Al (0.54, 2.50, 1.21); Cl (-1.79, 2.22, 1.00); H (-3.88, 0.01, 1.44); Al (-2.50, 0.36, 2.09); Cl (-1.04, -1.17, 1.32); H (0.65, -3.55, 1.95); Al (0.51, -2.19, 2.73); Cl (2.36, -1.06, 2.09); H (3.49, 1.71, 2.42); Al (2.80, 0.75, 3.48); Cl (0.62, 1.73, 3.37); H (-1.88, 2.51, 4.96); Al (-2.22, 0.90, 4.56); Cl (-1.01, -0.16, 6.07); H (-0.76, -3.19, 6.02); Al (0.05, -2.09, 5.25); Cl (1.97, -1.85, 6.37); H (4.52, -0.23, 6.55); Al (3.13, 0.20, 5.95); Cl (2.00, 1.60, 7.10); H (-2.42, 3.05, 7.50); Al (-3.05, 3.16, 6.06); Cl (-4.17, 1.16, 5.70)

Heated to 2200 K, 1.5 ps at each temperature: Al2HCl2, AlH2Cl, AlHCl2, 2 AlHCl, AlH2 and AlCl


Tree of single atoms of Al and O, Al4O7

Start (Å):
Al -0.04 1.98 -0.03
O 0.01 3.92 0.09
Al 0.08 5.91 -0.05
O -0.07 7.95 0.03
O 0.06 9.89 0.01
Al -4.26 4.21 -0.10
Al -2.08 3.37 0.03
O 2.18 3.38 -0.03
O 4.16 4.27 -0.04
O -2.83 7.77 -0.07
O 2.78 7.72 0.04

Relaxed: Al4O5 and O2 (oxygen)
Energy released: 2570 kJ/mol, ±2%

Relaxed positions (Å):
Al 2.35 2.97 -0.95
O -1.39 5.20 0.08
Al 0.26 5.44 -0.05
O 0.79 7.18 -0.34
O 0.94 6.81 0.97
Al -5.80 6.27 -0.11
Al -2.92 4.55 0.29
O 4.64 5.64 0.01
O 4.10 6.63 0.44
O -4.33 5.45 0.05
O 1.35 4.26 -0.51


Tree of single atoms of Cl and Na, Na6Cl6

Start (Å):
Na (0.06, -0.00, -0.02); Cl (0.00, 2.40, -0.06); Cl (-0.03, 5.03, 0.09); Cl (-0.07, 7.54, 0.02); Cl (-0.04, 10.07, 0.03); Na (-0.01, 12.64, -0.06); Cl (-5.43, 5.51, -0.07); Na (-2.68, 4.55, 0.10); Na (2.72, 4.49, -0.05); Na (5.48, 5.40, 0.01); Cl (-3.68, 9.95, 0.03); Na (3.51, 9.98, -0.02)

Relaxed: Na6Cl6
Energy released: 16.3 eV, ±2%

Relaxed positions (Å):
Na (-2.01, 1.06, -0.22); Cl (0.20, 2.20, -0.40); Cl (-1.89, 6.12, -0.28); Cl (1.85, 6.90, -0.31); Cl (4.30, 10.82, 0.63); Na (1.98, 11.79, 0.66); Cl (-4.32, 2.02, -0.00); Na (-3.79, 4.46, -0.07); Na (0.39, 4.73, -0.42); Na (3.83, 8.42, 0.13); Cl (-0.28, 10.77, 0.36); Na (-0.42, 8.28, -0.08)